# Heats of reaction, computed (isolated molecules, 298.15 K, machine-learned potential, ±0.6 kcal/mol)

reaction: type; ΔH (kcal/mol)
O=CC=CC=C[N+](=O)[O-] + hydrogen chloride, Cl = O=CC=CC(Cl)C[N+](=O)[O-]: addition of hydrogen chloride to the C=C bond; -9.5
O=CC=CC=C[N+](=O)[O-] + hydrogen cyanide, C#N = N#CC(O)C=CC=C[N+](=O)[O-]: addition of hydrogen cyanide to the carbonyl group; -9.0
O=CC=CC=C[N+](=O)[O-] + hydrogen, [H][H] = O=[N+]([O-])C=CC=CCO: hydrogenation of the C=O bond; -16.1
O=CC=CC=C[N+](=O)[O-] + bromine, BrBr = O=CC=CC(Br)C(Br)[N+](=O)[O-]: addition of bromine to the C=C bond; -17.7